Distorted molecules: computed forces (kJ/mol/Å, ±0.9) and positions (Å); atoms in the order of the SMILES, hydrogens last

Fc1ccc(C=C=CCOc2ccccc2)cc1:

Energy above the relaxed shape: 16.1 kJ/mol

atom Fx Fy Fz x y z
F1 -0.6 -3.0 0.5 -0.137 4.819 1.465
C2 -0.3 3.3 0.2 -0.319 3.508 1.702
C3 3.1 -0.5 -2.2 0.484 2.593 1.043
C4 -1.2 1.8 1.0 0.295 1.242 1.293
C5 0.3 0.8 -0.4 -0.691 0.809 2.185
C6 0.8 1.8 0.3 -0.926 -0.619 2.447
C7 1.5 -3.1 -1.5 -0.352 -1.604 1.795
C8 -3.3 1.4 -1.7 0.206 -2.565 1.107
C9 -0.2 0.1 2.4 -0.414 -3.164 -0.128
O10 -0.4 -1.1 0.0 0.441 -3.047 -1.256
C11 0.4 -1.4 -1.5 0.557 -1.823 -1.851
C12 -3.8 2.4 3.7 1.511 -1.747 -2.867
C13 5.1 6.1 -7.1 1.697 -0.560 -3.556
C14 31.8 214.4 -122.3 0.939 0.566 -3.240
C15 -0.7 11.4 -4.5 -0.007 0.483 -2.229
C16 2.7 -0.6 -1.6 -0.207 -0.706 -1.527
C17 -1.4 -2.6 0.0 -1.475 1.763 2.835
C18 1.0 0.8 0.2 -1.296 3.121 2.599
H19 -1.7 -0.5 1.5 1.240 2.939 0.353
H20 0.8 -0.8 -0.6 0.914 0.514 0.787
H21 -0.9 -0.4 0.4 -1.629 -0.863 3.237
H22 1.4 -0.8 1.0 1.160 -2.975 1.418
H23 1.0 -1.2 -0.1 -1.392 -2.723 -0.325
H24 0.4 2.2 -0.5 -0.540 -4.237 0.004
H25 0.6 -0.1 -0.8 2.090 -2.629 -3.098
H26 0.3 -0.2 -0.2 2.438 -0.513 -4.341
H27 -36.7 -231.1 133.6 1.101 1.585 -3.829
H28 0.1 -1.2 0.4 -0.599 1.349 -1.967
H29 -0.1 0.8 0.0 -0.940 -0.734 -0.737
H30 0.3 0.8 -0.1 -2.238 1.440 3.531
H31 -0.4 0.6 -0.1 -1.898 3.868 3.095

Bond to hydrogen, length, relaxed length, force on H away from its neighbour:
C3–H19 1.080 1.080 -2.3
C4–H20 1.081 1.081 1.3
C6–H21 1.085 1.085 1.0
C8–H22 1.084 1.084 1.8
C9–H23 1.091 1.091 -1.4
C9–H24 1.088 1.088 -2.3
C12–H25 1.080 1.080 0.6
C13–H26 1.081 1.081 0.3
C14–H27 1.188 1.079 -269.4
C15–H28 1.081 1.081 -0.9
C16–H29 1.078 1.078 0.0
C17–H30 1.082 1.082 -0.5
C18–H31 1.080 1.080 0.6

C[S@](=O)CC(=O)OC(=O)COC(F)(F)F:

Energy above the relaxed shape: 127.7 kJ/mol

atom Fx Fy Fz x y z
C1 17.7 -68.4 -72.4 1.682 1.593 1.183
S2 -50.8 758.6 1547.6 2.139 -0.201 1.311
O3 23.3 -659.9 -1405.8 2.213 -0.776 0.151
C4 -4.0 -32.8 -79.1 0.560 -0.656 2.252
C5 8.0 0.2 54.6 -0.634 -0.394 1.393
O6 -6.8 5.0 -11.4 -1.318 0.592 1.436
O7 -6.1 -10.0 -22.6 -0.867 -1.437 0.551
C8 7.2 2.0 4.6 -1.850 -1.296 -0.421
O9 -3.2 -2.9 -2.1 -2.657 -2.154 -0.568
C10 -6.1 1.7 4.0 -1.806 -0.050 -1.284
O11 8.1 -3.2 -4.0 -0.517 0.543 -1.377
C12 -18.1 4.0 -0.5 0.235 0.076 -2.399
F13 3.4 -1.1 -0.2 0.381 -1.246 -2.351
F14 6.9 0.5 1.9 1.409 0.657 -2.344
F15 2.3 -1.2 0.4 -0.321 0.359 -3.584
H16 -4.7 24.1 -1.5 0.844 1.648 0.493
H17 -3.9 10.6 -3.9 2.564 2.053 0.742
H18 4.9 -34.5 7.3 1.444 2.070 2.132
H19 31.7 12.5 -18.4 0.465 -0.110 3.188
H20 -12.3 -3.6 4.0 0.691 -1.720 2.429
H21 2.1 -1.7 -0.8 -2.454 0.693 -0.829
H22 0.4 0.3 -1.9 -2.193 -0.322 -2.263

Bond to hydrogen, length, relaxed length, force on H away from its neighbour:
C1–H16 1.087 1.087 5.8
C1–H17 1.088 1.088 2.9
C1–H18 1.088 1.088 -9.8
C4–H19 1.088 1.088 -12.3
C4–H20 1.087 1.087 2.7
C10–H21 1.086 1.086 -2.8
C10–H22 1.087 1.087 1.5

OB(O)[C@H]1C[C@@H]1/C=C\C1CC1:

Energy above the relaxed shape: 310.8 kJ/mol

atom Fx Fy Fz x y z
O1 468.8 -309.5 140.5 2.556 2.184 1.335
B2 -577.7 974.9 414.4 1.580 2.403 0.607
O3 57.7 -240.0 -187.4 0.906 3.836 1.397
C4 -147.4 -218.0 -354.4 0.704 2.159 -0.459
C5 -22.7 -60.8 -63.4 1.465 1.388 -1.512
C6 -2.1 -42.5 -55.6 0.557 0.640 -0.590
C7 -4.8 -2.6 -0.1 -0.714 0.111 -1.114
C8 2.1 1.1 1.5 -1.343 -0.998 -0.711
C9 0.9 1.5 1.9 -0.906 -1.932 0.339
C10 -3.4 -1.6 -1.0 -1.209 -3.401 0.166
C11 1.5 -0.5 -2.3 -1.959 -2.605 1.189
H12 167.7 -103.0 56.2 2.887 1.424 0.857
H13 16.7 -24.9 -9.2 1.426 4.097 2.161
H14 33.3 32.9 60.4 -0.150 2.714 -0.824
H15 5.6 0.8 -7.5 2.533 1.272 -1.393
H16 2.6 -2.9 1.3 1.142 1.499 -2.537
H17 -3.3 -10.1 3.1 1.033 0.056 0.185
H18 0.5 2.0 0.3 -1.168 0.699 -1.905
H19 3.0 1.4 0.2 -2.280 -1.254 -1.197
H20 -0.7 -0.1 0.2 0.022 -1.702 0.841
H21 0.4 0.6 0.6 -0.472 -4.110 0.510
H22 0.6 0.9 1.4 -1.733 -3.689 -0.734
H23 0.3 -0.4 -0.1 -2.988 -2.352 0.979
H24 0.2 0.8 -1.0 -1.731 -2.768 2.231

Bond to hydrogen, length, relaxed length, force on H away from its neighbour:
O1–H12 0.957 0.957 111.7
O3–H13 0.960 0.960 -5.0
C4–H14 1.082 1.082 -29.8
C5–H15 1.081 1.081 4.6
C5–H16 1.080 1.080 -2.3
C6–H17 1.081 1.081 6.2
C7–H18 1.085 1.085 0.7
C8–H19 1.086 1.086 -3.0
C9–H20 1.080 1.080 -0.5
C10–H21 1.079 1.079 0.1
C10–H22 1.081 1.081 -1.7
C11–H23 1.080 1.080 -0.4
C11–H24 1.079 1.079 -1.0

CC#CCOC(=O)/C=C\C(F)(F)F:

Energy above the relaxed shape: 274.5 kJ/mol

atom Fx Fy Fz x y z
C1 287.1 272.1 174.1 1.835 3.147 -3.455
C2 1.4 -625.5 396.7 1.496 2.095 -2.597
C3 124.8 884.9 -589.5 1.320 1.084 -1.838
C4 63.9 -638.5 504.9 1.007 0.028 -1.121
O5 315.4 89.8 -273.1 -0.184 0.214 -0.120
C6 -160.9 -127.5 174.9 -0.302 -0.808 0.675
O7 -14.7 95.8 -12.2 0.257 -1.884 0.655
C8 202.9 -71.3 -211.8 -1.389 -0.321 1.633
C9 -23.5 -462.2 285.2 -1.979 -0.964 2.561
C10 -37.1 439.4 392.8 -1.677 -2.505 2.878
F11 -84.5 -48.0 -77.5 -0.440 -2.636 3.424
F12 96.0 -8.0 -104.0 -2.571 -2.797 3.931
F13 -1.2 -233.0 -228.1 -1.923 -3.285 1.943
H14 -132.6 -33.0 -273.2 1.668 2.971 -4.439
H15 -67.2 105.7 -72.9 1.311 3.950 -2.976
H16 -136.1 -131.9 78.1 2.919 3.582 -3.502
H17 9.6 34.2 16.6 0.716 -0.861 -1.700
H18 -328.6 122.1 -137.7 2.088 -0.401 -0.475
H19 -64.4 253.8 -19.3 -1.655 0.631 1.391
H20 -50.2 81.1 -23.8 -2.641 -0.654 3.340

Bond to hydrogen, length, relaxed length, force on H away from its neighbour:
C1–H14 1.013 1.088 292.8
C1–H15 1.072 1.089 79.5
C1–H16 1.169 1.087 -178.4
C4–H17 1.100 1.089 -38.9
C4–H18 1.330 1.089 -373.2
C8–H19 1.018 1.080 258.8
C9–H20 1.068 1.081 37.3

CS(=O)(=O)CC(=C=O)C1CC1:

Energy above the relaxed shape: 50.8 kJ/mol

atom Fx Fy Fz x y z
C1 20.3 222.0 77.4 -0.366 2.054 1.988
S2 184.7 375.3 -211.7 -0.786 2.031 0.320
O3 -1.5 -206.1 116.9 -0.710 3.402 -0.230
O4 -245.3 -156.7 -10.5 -1.969 1.315 0.148
C5 97.6 -58.0 55.1 0.522 1.135 -0.476
C6 -367.6 201.0 -353.7 0.627 -0.309 0.036
C7 346.4 -183.8 292.5 1.521 -0.651 0.844
O8 -54.0 44.8 -35.4 2.365 -1.048 1.559
C9 -14.0 -113.7 34.9 -0.378 -1.282 -0.506
C10 -134.6 31.7 -27.2 0.063 -2.738 -0.701
C11 -189.1 2.5 -7.0 -0.175 -1.869 -1.890
H12 16.3 -108.3 49.7 -0.328 1.075 2.372
H13 30.3 -47.2 -34.8 -1.155 2.650 2.492
H14 -32.9 -56.6 -1.0 0.567 2.637 2.103
H15 -54.5 -0.1 -40.2 1.468 1.663 -0.247
H16 22.6 -4.2 59.0 0.273 1.178 -1.555
H17 86.3 4.4 -25.0 -1.428 -1.146 -0.180
H18 18.1 34.8 0.1 -0.652 -3.537 -0.503
H19 114.7 -19.2 46.6 1.064 -2.997 -0.536
H20 73.5 15.0 47.6 -1.102 -2.042 -2.474
H21 82.2 22.4 -33.1 0.633 -1.526 -2.477

Bond to hydrogen, length, relaxed length, force on H away from its neighbour:
C1–H12 1.052 1.085 119.5
C1–H13 1.110 1.088 -62.7
C1–H14 1.106 1.087 -57.7
C5–H15 1.107 1.090 -54.9
C5–H16 1.108 1.092 -62.7
C9–H17 1.108 1.081 -88.6
C10–H18 1.090 1.078 -37.4
C10–H19 1.047 1.080 121.7
C11–H20 1.109 1.078 -88.8
C11–H21 1.056 1.079 88.6

COc1ccc(Br)cc1:

Energy above the relaxed shape: 324.0 kJ/mol

atom Fx Fy Fz x y z
C1 -127.5 -520.5 203.4 -0.588 -1.454 2.110
O2 42.8 205.3 29.6 -1.341 -1.011 1.021
C3 -242.6 53.7 -368.7 -0.569 -0.196 0.285
C4 -610.4 -27.0 357.4 -1.161 0.438 -0.878
C5 228.4 201.5 -120.9 -0.675 1.229 -1.814
C6 402.4 47.6 -10.0 0.722 1.345 -1.710
Br7 -131.6 -44.1 82.6 1.910 2.207 -3.117
C8 -100.4 -265.9 109.3 1.505 0.868 -0.656
C9 520.8 319.3 -284.9 0.708 -0.011 0.381
H10 -156.9 -62.4 -205.0 0.001 -0.804 2.906
H11 293.6 171.9 -41.9 -1.520 -2.130 2.615
H12 -79.3 156.3 140.2 0.117 -2.276 1.634
H13 181.0 -83.7 -87.7 -2.308 0.595 -0.663
H14 -13.0 -125.1 47.4 -1.170 1.978 -2.469
H15 -319.6 79.3 -45.8 2.707 0.741 -0.579
H16 112.1 -106.1 195.4 1.386 -0.464 0.996

Bond to hydrogen, length, relaxed length, force on H away from its neighbour:
C1–H10 1.184 1.091 -250.0
C1–H11 1.257 1.084 -326.9
C1–H12 1.183 1.092 -212.3
C4–H13 1.177 1.081 -203.5
C5–H14 1.111 1.081 -106.5
C8–H15 1.211 1.080 -328.4
C9–H16 1.021 1.079 239.1

OC/C=C\[C@H]1C[C@@H]1CCl:

Energy above the relaxed shape: 89.3 kJ/mol

atom Fx Fy Fz x y z
O1 -394.1 172.8 -161.4 1.850 0.974 -1.049
C2 323.6 -18.3 40.5 2.181 1.459 0.201
C3 -68.8 52.5 108.7 1.415 0.974 1.357
C4 7.8 -145.9 -272.8 0.422 0.089 1.424
C5 -207.4 124.3 433.4 -0.074 -0.772 0.198
C6 45.3 61.8 -71.6 -1.113 -1.856 0.498
C7 36.1 169.1 -131.3 -1.574 -0.578 -0.107
C8 -192.2 -114.4 41.7 -1.826 -0.518 -1.610
Cl9 -11.2 -51.4 27.6 -1.434 1.076 -2.351
H10 263.3 -150.2 33.7 0.916 1.399 -1.273
H11 -113.2 81.7 72.6 3.258 1.052 0.233
H12 -20.6 -76.8 -47.0 2.275 2.575 0.302
H13 11.5 -27.2 -16.5 1.604 1.554 2.266
H14 -30.1 -6.8 50.0 -0.083 -0.091 2.345
H15 114.8 -13.5 -143.0 0.563 -0.947 -0.591
H16 -20.7 -10.4 -16.7 -1.045 -2.749 -0.099
H17 4.3 -27.9 103.7 -1.465 -1.994 1.482
H18 87.1 -141.8 -64.9 -2.140 0.219 0.485
H19 56.1 27.9 -14.1 -1.278 -1.315 -2.102
H20 108.3 94.3 27.0 -2.900 -0.808 -1.858

Bond to hydrogen, length, relaxed length, force on H away from its neighbour:
O1–H10 1.050 0.963 -302.1
C2–H11 1.152 1.091 -132.7
C2–H12 1.124 1.096 -82.2
C3–H13 1.095 1.085 -26.1
C4–H14 1.066 1.085 58.6
C5–H15 1.029 1.078 183.0
C6–H16 1.076 1.081 16.6
C6–H17 1.054 1.080 99.0
C7–H18 1.143 1.082 -175.6
C8–H19 1.085 1.087 14.2
C8–H20 1.140 1.086 -131.9

C=CC[C@H](C=C)OC(=O)COC:

Energy above the relaxed shape: 1000.1 kJ/mol

atom Fx Fy Fz x y z
C1 -2052.7 1090.3 870.2 2.264 1.317 -1.928
C2 413.9 -514.0 1.0 0.884 1.097 -2.310
C3 416.7 340.2 -10.8 -0.457 1.518 -1.763
C4 -80.0 208.1 447.0 -1.138 0.543 -0.957
C5 -230.0 215.7 -121.2 -2.422 1.145 -0.403
C6 -475.1 74.2 -516.1 -2.770 1.562 0.859
O7 -139.8 -167.9 -236.6 -0.271 0.391 0.318
C8 52.5 -130.0 -469.6 0.288 -0.838 0.375
O9 -30.9 299.3 347.8 0.225 -1.739 -0.528
C10 -781.7 -1117.0 488.2 1.197 -0.795 1.495
O11 368.3 546.5 -218.0 1.820 -2.136 1.820
C12 -1749.3 1863.7 -197.5 1.128 -3.232 2.146
H13 135.8 -332.1 -245.3 2.139 2.445 -1.099
H14 1421.9 -653.3 -673.3 2.962 0.997 -2.271
H15 -3.9 280.6 33.4 0.823 -0.043 -2.775
H16 -137.3 14.4 -135.9 -0.997 1.878 -2.579
H17 -76.9 -89.8 22.4 -0.180 2.482 -1.240
H18 -2.6 -212.8 -46.8 -1.316 -0.325 -1.486
H19 156.9 -112.9 173.3 -3.148 1.545 -1.269
H20 256.2 -124.9 412.4 -2.253 1.201 1.602
H21 322.4 -88.3 -40.8 -3.907 1.982 1.030
H22 640.0 673.1 46.0 1.781 -0.100 1.604
H23 190.4 -12.2 -223.6 0.378 -0.650 2.476
H24 -10.1 -133.1 -73.5 0.619 -2.887 3.114
H25 -44.4 -119.6 10.8 0.382 -3.319 1.366
H26 1439.7 -1798.3 356.4 1.624 -3.843 2.279

Bond to hydrogen, length, relaxed length, force on H away from its neighbour:
C1–H13 1.405 1.083 -423.3
C1–H14 0.841 1.081 1703.3
C2–H15 1.233 1.083 -271.9
C3–H16 1.043 1.093 182.4
C3–H17 1.131 1.091 -85.0
C4–H18 1.032 1.091 203.4
C5–H19 1.199 1.083 -257.9
C6–H20 0.975 1.079 496.6
C6–H21 1.224 1.079 -335.5
C10–H22 0.914 1.090 925.9
C10–H23 1.286 1.096 -293.2
C12–H24 1.147 1.094 -97.6
C12–H25 1.083 1.090 32.4
C12–H26 0.798 1.086 2330.7